# Enthalpies of isomers, calculated (gas phase, 298.15 K)

## C5H10N2 (±0.7 kJ/mol)

isomer	enthalpy above the lowest of these (kJ/mol)
CC/N=C/C=C\N	0
CC/N=C/C=C/N	18
CC/N=C\C=C/N	36
CC/N=C\C=C\N	29

## C16H26NO4P (±1.3 kJ/mol)

isomer	enthalpy above the lowest of these (kJ/mol)
CP(C)[C@]12OCCCC(O)(O)[C@H]1CN[C@@H]2CCc1ccco1	16
CP(C)[C@]12OCCCC(O)(O)[C@@H]1CN[C@@H]2CCc1ccco1	25
CP(C)[C@]12OCCCC(O)(O)[C@@H]1CN[C@H]2CCc1ccco1	7
CP(C)[C@]12OCCCC(O)(O)[C@H]1CN[C@H]2CCc1ccco1	0

## C5H5NO2 (±1.5 kJ/mol)

isomer	enthalpy above the lowest of these (kJ/mol)
2-hydroperoxypyridine (OOc1ccccn1)	301
C#C/C=N/C(=O)CO	291
O=C(O)c1ccc[nH]1	0
C#C/C=C\C[N+](=O)[O-]	526
N#CCC(C=O)C=O	150
N#C/C=C\CC(=O)O	70
CC(=O)C(=O)CC#N	112
O/N=C\c1ccco1	267

## C5H6ClNO2 (±1.7 kJ/mol)

isomer	enthalpy above the lowest of these (kJ/mol)
O=C[C@]1(Cl)C[C@H]1/C=N/O	215
Cc1nc(CO)c(Cl)o1	0
OCc1cc(CCl)on1	109
OCCc1cc(Cl)no1	111
OCc1cc(CCl)no1	108

## C9H9N5O3 (±3 kJ/mol)

isomer	enthalpy above the lowest of these (kJ/mol)
COC(=O)[C@H](Oc1nccnn1)c1ncc[nH]1	9
NNc1cn[nH]c1C(=O)Oc1ccc(O)nc1	0

## C14H26N2 (±1.1 kJ/mol)

isomer	enthalpy above the lowest of these (kJ/mol)
C1CC[C@H]2NC[C@H]3CCCC[C@@H]3C[C@H]2NC1	1
C1CC[C@H]2NC[C@H]3CCCC[C@H]3C[C@H]2NC1	2
C1CC[C@H]2NC[C@H]3CCCC[C@H]3C[C@@H]2NC1	13
C1CC[C@H]2NC[C@H]3CCCC[C@@H]3C[C@@H]2NC1	0

## C8H14ClN (±0.8 kJ/mol)

isomer	enthalpy above the lowest of these (kJ/mol)
CC(C)(C)/N=C\C=C\CCl	23
CC(C)(C)/N=C/C=C/CCl	0
CC(C)(C)/N=C/C=C\CCl	9
CC(C)(C)/N=C\C=C/CCl	34

## C6H8O3 (±0.8 kJ/mol)

isomer	enthalpy above the lowest of these (kJ/mol)
COC(=O)/C=C\CC=O	0
COC(=O)/C=C/CC=O	2